Bond lengths and angles of CN1C[C@@H](SP(C)C)C[C@@]1(CO)NC(=O)c1nsc(Cl)n1, calculated (gas phase, atoms numbered as in the SMILES, hydrogens last)

bond: length (Å)
C1-N2: 1.446
N2-C3: 1.448
C3-C4: 1.520
C4-S5: 1.827
S5-P6: 2.106
P6-C7: 1.836
P6-C8: 1.839
C4-C9: 1.529
C9-C10: 1.545
C10-C11: 1.540
C11-O12: 1.402
C10-N13: 1.471
N13-C14: 1.340
C14=O15: 1.223
C14-C16: 1.506
C16:N17: 1.313
N17:S18: 1.640
S18:C19: 1.713
C19-Cl20: 1.699
C19:N21: 1.298
C10-N2: 1.463
N21:C16: 1.371
C1-H22: 1.098
C1-H23: 1.089
C1-H24: 1.089
C3-H25: 1.091
C3-H26: 1.103
C4-H27: 1.087
C7-H28: 1.090
C7-H29: 1.088
C7-H30: 1.091
C8-H31: 1.090
C8-H32: 1.089
C8-H33: 1.091
C9-H34: 1.088
C9-H35: 1.089
C11-H36: 1.095
C11-H37: 1.091
O12-H38: 0.971
N13-H39: 1.011

angle: value (degrees)
C1-N2-C3: 115.7
C1-N2-C10: 118.4
C3-N2-C10: 109.1
N2-C3-C4: 102.9
C3-C4-S5: 113.7
C3-C4-C9: 100.9
S5-C4-C9: 108.4
C4-S5-P6: 100.9
S5-P6-C7: 98.3
S5-P6-C8: 101.0
C7-P6-C8: 98.8
C4-C9-C10: 105.1
C9-C10-C11: 110.2
C9-C10-N13: 112.4